Calculated heats of reaction (isolated molecules, 298.15 K, ±0.8 kcal/mol)

{"reaction": "COC(=O)c1ccnc(O)n1 + nitric acid, O[N+](=O)[O-] → COC(=O)c1cc([N+](=O)[O-])nc(O)n1 + water, O", "delta_h_kcal_per_mol": -25.1, "delta_g_kcal_per_mol": -23.7}
{"reaction": "COC(=O)c1ccnc(O)n1 + chlorine, ClCl → COC(=O)c1nc(O)ncc1Cl + hydrogen chloride, Cl", "delta_h_kcal_per_mol": -22.7, "delta_g_kcal_per_mol": -22.4}
{"reaction": "COC(=O)c1ccnc(S(C)(=O)=O)n1 + chlorine, ClCl → COC(=O)c1nc(S(C)(=O)=O)ncc1Cl + hydrogen chloride, Cl", "delta_h_kcal_per_mol": -22.7, "delta_g_kcal_per_mol": -22.3}
{"reaction": "COC(=O)c1ccnc(S(C)(=O)=O)n1 + water, O → methanol, CO + CS(=O)(=O)c1nccc(C(=O)O)n1", "delta_h_kcal_per_mol": 3.2, "delta_g_kcal_per_mol": 2.2}
{"reaction": "COC(=O)c1ccnc(SC)n1 + hydrogen peroxide, OO → COC(=O)c1ccnc(S(C)=O)n1 + water, O", "delta_h_kcal_per_mol": -42.7, "delta_g_kcal_per_mol": -41.4}
{"reaction": "COC(=O)c1ccnc(SC)n1 + nitric acid, O[N+](=O)[O-] → COC(=O)c1nc(SC)ncc1[N+](=O)[O-] + water, O", "delta_h_kcal_per_mol": -22.0, "delta_g_kcal_per_mol": -20.5}
{"reaction": "COC(=O)c1ccnc([N+](=O)[O-])n1 + chlorine, ClCl → O=C(OCCl)c1ccnc([N+](=O)[O-])n1 + hydrogen chloride, Cl", "delta_h_kcal_per_mol": -27.5, "delta_g_kcal_per_mol": -26.8}
{"reaction": "COC(=O)c1nccc(-c2ccccc2)n1 + methane, C → methyl formate, COC=O + Cc1nccc(-c2ccccc2)n1", "delta_h_kcal_per_mol": 0.6, "delta_g_kcal_per_mol": -2.3}
{"reaction": "COC(=O)c1nccc(-c2ccccc2)n1 + nitric acid, O[N+](=O)[O-] → COC(=O)c1nccc(-c2ccc([N+](=O)[O-])cc2)n1 + water, O", "delta_h_kcal_per_mol": -29.6, "delta_g_kcal_per_mol": -28.2}
{"reaction": "COC(=O)c1nccc(Br)n1 + chlorine, ClCl → COC(=O)c1nc(Cl)cc(Br)n1 + hydrogen chloride, Cl", "delta_h_kcal_per_mol": -29.6, "delta_g_kcal_per_mol": -29.0}
{"reaction": "COC(=O)c1nccc(Br)n1 + chlorine, ClCl → O=C(OCCl)c1nccc(Br)n1 + hydrogen chloride, Cl", "delta_h_kcal_per_mol": -27.7, "delta_g_kcal_per_mol": -26.8}
{"reaction": "COC(=O)c1nccc(C#N)n1 + chlorine, ClCl → COC(=O)c1ncc(Cl)c(C#N)n1 + hydrogen chloride, Cl", "delta_h_kcal_per_mol": -25.8, "delta_g_kcal_per_mol": -25.3}
{"reaction": "COC(=O)c1nccc(C#N)n1 + methane, C → methyl formate, COC=O + Cc1nccc(C#N)n1", "delta_h_kcal_per_mol": -1.1, "delta_g_kcal_per_mol": -3.9}
{"reaction": "COC(=O)c1nccc(C(C)(C)C)n1 + nitric acid, O[N+](=O)[O-] → COC(=O)c1ncc([N+](=O)[O-])c(C(C)(C)C)n1 + water, O", "delta_h_kcal_per_mol": -20.0, "delta_g_kcal_per_mol": -18.7}
{"reaction": "COC(=O)c1nccc(C(C)(C)C)n1 + chlorine, ClCl → COC(=O)c1nccc(C(C)(C)CCl)n1 + hydrogen chloride, Cl", "delta_h_kcal_per_mol": -29.1, "delta_g_kcal_per_mol": -28.4}